**Reaction enthalpies from bond strengths (calculated, isolated molecules, 298.15 K, bond dissociation enthalpies in kJ/mol, ±3 kJ/mol)**

CC(=O)c1ccc2nc(C=O)[nH]c2c1 + CCl (chloromethane) -> C (methane) + CC(=O)c1cc(Cl)c2nc(C=O)[nH]c2c1
Broken: H-C in CC(=O)c1ccc2nc(C=O)[nH]c2c1 481.3, C-Cl in CCl (chloromethane) 349.7
Formed: H-C in C (methane) 438.0, C-Cl in CC(=O)c1cc(Cl)c2nc(C=O)[nH]c2c1 407.6
ΔH = 831.0 - 845.6 = -14.6 kJ/mol